Isomers (calculated, isolated molecules, 298.15 K):

C8H14OS (±0.2 kcal/mol)

isomer	enthalpy above the lowest of these (kcal/mol)
CC/C=C/[C@@H]1C[C@@H]1[S@@](C)=O	0.4
CC/C=C/[C@@H]1C[C@H]1[S@@](C)=O	0.0
CC/C=C/[C@@H]1C[C@H]1[S@](C)=O	0.0
CC/C=C/[C@@H]1C[C@@H]1[S@](C)=O	1.1

C11H17BF3NO4 (±0.3 kcal/mol)

isomer	enthalpy above the lowest of these (kcal/mol)
CC(C)(C)OB(O)[C@]1(C(F)(F)F)C[C@@H](/C(C=O)=N\O)C1	0.0
CC(C)(C)OB(O)[C@]1(C(F)(F)F)C[C@H](/C(C=O)=N/O)C1	2.2
CC(C)(C)OB(O)[C@]1(C(F)(F)F)C[C@@H](/C(C=O)=N/O)C1	5.4
CC(C)(C)OB(O)[C@]1(C(F)(F)F)C[C@H](/C(C=O)=N\O)C1	0.8

C12H15NO (±0.2 kcal/mol)

isomer	enthalpy above the lowest of these (kcal/mol)
NC/C=C\C(=O)CCc1ccccc1	2.3
NC/C=C/C(=O)CCc1ccccc1	0.0

C13H11N (±0.2 kcal/mol)

isomer	enthalpy above the lowest of these (kcal/mol)
C=C/C=C\C=C\c1ccc(C#N)cc1	1.6
C=C/C=C/C=C/c1ccc(C#N)cc1	0.0
C=C/C=C\C=C/c1ccc(C#N)cc1	4.2
C=C/C=C/C=C\c1ccc(C#N)cc1	2.5

C12H15ClOS (±0.7 kcal/mol)

isomer	enthalpy above the lowest of these (kcal/mol)
Oc1cccc(Cl)c1SC1CCCCC1	0.0
C[S@@](=O)[C@H]1CC[C@@H](c2ccc(Cl)cc2)C1	20.9

C15H12N4O3 (±0.3 kcal/mol)

isomer	enthalpy above the lowest of these (kcal/mol)
NN(/C=C/c1cccc2ccc(C(=O)O)cc12)c1conn1	0.0
NN(/C=C\c1cccc2ccc(C(=O)O)cc12)c1conn1	1.5